## Calculated geometry (gas phase, Å, at the energy minimum)

### O=C(CC(F)F)[C@@H](O)Oc1ccccc1, C10H10F2O3

25
C10H10F2O3
H 0.7701 0.6549 1.1741
H 1.1989 -2.4335 -0.3383
H 2.6181 1.4518 -0.6421
C -1.0637 0.7312 -0.5932
H 0.9165 -1.9179 1.3161
F 2.2995 -4.1412 1.2122
O 3.3124 -0.4277 -0.2314
H -4.5709 2.3323 -0.4477
C 2.7882 -2.8909 1.0099
H -0.3790 2.5010 0.4253
C 2.1816 -0.6322 0.1432
H 3.6285 -2.9519 0.3235
O 0.1461 0.0816 -0.6886
C 1.1768 0.5213 0.1665
C -2.1470 0.0746 -1.1692
C -2.4990 2.5310 0.0742
C -3.5893 1.8837 -0.4893
O 1.7742 1.6945 -0.2359
C -1.2256 1.9669 0.0221
H -2.6268 3.4926 0.5504
C -3.4056 0.6542 -1.1169
H -1.9864 -0.8812 -1.6467
H -4.2461 0.1411 -1.5622
C 1.6760 -1.9931 0.5384
F 3.2525 -2.4432 2.2058

Rotational constants (GHz): 1.223, 0.265, 0.235

### O=C(CC(F)F)[C@@H](O)[SiH3], C4H8F2O2Si

17
C4H8F2O2Si
H 0.4499 -1.9280 -1.3730
F 1.1995 1.2465 -1.5294
H -2.4517 1.7097 1.7530
C 0.3165 -0.8785 -1.1108
H -0.1692 2.3073 1.1853
F 1.3641 -0.2538 -3.1114
H -0.6453 -0.5384 -1.4915
Si -1.3166 1.4482 0.8555
C -0.8094 -0.3689 1.1594
C 0.4112 -0.7583 0.3936
O 1.4568 -0.9718 0.9756
H 0.3369 -0.7351 2.6430
H -1.7304 1.6455 -0.5473
H 2.4070 -0.3294 -1.4141
C 1.4108 -0.0776 -1.7684
H -1.6324 -1.0171 0.8321
O -0.5978 -0.5004 2.5482

Rotational constants (GHz): 2.176, 0.831, 0.682

### O=C(CC1CC1)[C@@H](O)C(F)(F)F, C7H9F3O2

21
C7H9F3O2
H 2.0846 -1.8783 -0.5091
C 1.6302 -1.2827 0.2675
C -0.7162 -0.3743 0.9796
H 1.4424 -3.0251 1.6393
F -1.0379 3.0362 -0.2247
F 0.5513 3.0289 -1.6774
O -2.5516 0.0785 -0.4759
H -2.2055 0.9901 -2.1715
C 0.1818 -1.5278 0.5912
H -1.5115 -0.7083 1.6439
C -0.5353 0.9766 -1.2815
H 1.9933 -0.2678 0.3377
O -1.2953 1.2115 -2.4196
C -0.0389 2.3114 -0.7307
F 0.8609 2.1254 0.2504
H -0.1239 0.3840 1.4918
C -1.3733 0.2208 -0.2352
H 0.3531 0.3887 -1.5242
H 1.3517 -1.4054 2.4657
H -0.3084 -2.3145 0.0329
C 1.2486 -1.9680 1.5498

Rotational constants (GHz): 1.376, 0.664, 0.555